Computed electron affinities of radicals (gas phase, 298.15 K, machine-learned potential, ±2 kJ/mol)

radical: anion | electron affinity (kJ/mol)
CCc1cscc1C([O])=O: CCc1cscc1C(=O)[O-] | 353.5
CCc1cscc1C([NH])=O: CCc1cscc1C([NH-])=O | 296.7
CCc1cscc1C[NH]: CCc1cscc1C[NH-] | 108.7
CCc1cscc1C[O]: CCc1cscc1C[O-] | 216.1